# Computed conformers (isolated molecules, atoms numbered as in the SMILES, hydrogens last, ±0.004 eV)

## CS(=O)(=O)[C@H](O)/C=C/C(=O)C(F)F

conformer,shape,ΔE (eV)
1,C1-S2-C5-O6 68°; S2-C5-O6-H18 50°; S2-C5-C7-C8 122°; C7-C8-C9-O10 -1°; C8-C9-C11-F12 -61°,0.000
2,C1-S2-C5-O6 68°; S2-C5-O6-H18 51°; S2-C5-C7-C8 123°; C7-C8-C9-O10 3°; C8-C9-C11-F12 -61°,0.000
3,C1-S2-C5-O6 71°; S2-C5-O6-H18 48°; S2-C5-C7-C8 -81°; C7-C8-C9-O10 -6°; C8-C9-C11-F12 -58°; hydrogen bond O6-H···O4 2.29 Å,0.060
4,C1-S2-C5-O6 72°; S2-C5-O6-H18 47°; S2-C5-C7-C8 -83°; C7-C8-C9-O10 176°; C8-C9-C11-F12 -57°; hydrogen bond O6-H···O3 2.28 Å,0.063
5,C1-S2-C5-O6 -66°; S2-C5-O6-H18 -52°; S2-C5-C7-C8 127°; C7-C8-C9-O10 0°; C8-C9-C11-F12 -56°,0.063

## CS(=O)(=O)[C@H](O)/C=C\C(=O)C(F)F

conformer,shape,ΔE (eV)
1,C1-S2-C5-O6 -47°; S2-C5-O6-H18 -84°; S2-C5-C7-C8 72°; C7-C8-C9-O10 43°; C8-C9-C11-F12 -33°; hydrogen bond O6-H···O10 1.77 Å,0.000
2,C1-S2-C5-O6 -47°; S2-C5-O6-H18 -84°; S2-C5-C7-C8 72°; C7-C8-C9-O10 43°; C8-C9-C11-F12 8°; hydrogen bond O6-H···O10 1.77 Å,0.013
3,C1-S2-C5-O6 -162°; S2-C5-O6-H18 46°; S2-C5-C7-C8 -103°; C7-C8-C9-O10 17°; C8-C9-C11-F12 -63°; hydrogen bond O6-H···O3 2.22 Å,0.026
4,C1-S2-C5-O6 64°; S2-C5-O6-H18 55°; S2-C5-C7-C8 -86°; C7-C8-C9-O10 -9°; C8-C9-C11-F12 65°,0.047
5,C1-S2-C5-O6 64°; S2-C5-O6-H18 58°; S2-C5-C7-C8 -75°; C7-C8-C9-O10 -47°; C8-C9-C11-F12 13°,0.067

## CS(=O)(=O)[C@H](O)/C=C\C(=O)Oc1ccccc1

conformer,shape,ΔE (eV)
1,C1-S2-C5-O6 -50°; S2-C5-O6-H22 -80°; S2-C5-C7-C8 77°; C7-C8-C9-O10 32°; C8-C9-O11-C12 172°; hydrogen bond O6-H···O10 1.72 Å,0.000
2,C1-S2-C5-O6 -74°; S2-C5-O6-H22 -46°; S2-C5-C7-C8 -79°; C7-C8-C9-O10 -23°; C8-C9-O11-C12 -172°; hydrogen bond O6-H···O4 2.22 Å,0.062
3,C1-S2-C5-O6 -79°; S2-C5-O6-H22 -42°; S2-C5-C7-C8 -78°; C7-C8-C9-O10 -21°; C8-C9-O11-C12 -170°; hydrogen bond O6-H···O4 2.17 Å,0.064
4,C1-S2-C5-O6 -162°; S2-C5-O6-H22 46°; S2-C5-C7-C8 -102°; C7-C8-C9-O10 12°; C8-C9-O11-C12 179°; hydrogen bond O6-H···O3 2.23 Å,0.090

## CS(=O)(=O)[C@H](O)/C=C/C(=O)S

conformer,shape,ΔE (eV)
1,C1-S2-C5-O6 69°; S2-C5-O6-H16 50°; S2-C5-C7-C8 123°; C7-C8-C9-O10 3°; C8-C9-S11-H19 180°,0.000
2,C1-S2-C5-O6 71°; S2-C5-O6-H16 49°; S2-C5-C7-C8 -79°; C7-C8-C9-O10 -4°; C8-C9-S11-H19 -180°,0.053
3,C1-S2-C5-O6 70°; S2-C5-O6-H16 49°; S2-C5-C7-C8 124°; C7-C8-C9-O10 8°; C8-C9-S11-H19 1°,0.060
4,C1-S2-C5-O6 -66°; S2-C5-O6-H16 -52°; S2-C5-C7-C8 126°; C7-C8-C9-O10 0°; C8-C9-S11-H19 -180°,0.070
5,C1-S2-C5-O6 -66°; S2-C5-O6-H16 -53°; S2-C5-C7-C8 127°; C7-C8-C9-O10 -178°; C8-C9-S11-H19 -180°,0.078

19
CS(=O)(=O)[C@H](O)/C=C/C(=O)S conformer 1, 0.000 eV
C -1.608 -0.199 -1.627
S -0.158 0.668 -2.128
O 0.330 0.066 -3.340
O -0.396 2.078 -2.056
C 1.085 0.245 -0.874
O 1.430 -1.100 -1.002
C 0.594 0.555 0.493
C 0.512 -0.359 1.462
C 0.005 0.033 2.800
O -0.403 1.132 3.081
S 0.063 -1.316 3.962
H -1.984 0.237 -0.706
H -1.359 -1.249 -1.501
H -2.322 -0.068 -2.437
H 1.903 0.925 -1.146
H 1.639 -1.254 -1.930
H 0.290 1.576 0.684
H 0.820 -1.382 1.301
H -0.442 -0.588 4.964

19
CS(=O)(=O)[C@H](O)/C=C/C(=O)S conformer 2, 0.053 eV
C 0.233 0.367 2.315
S -0.660 -0.977 1.606
O -0.497 -2.127 2.455
O -1.967 -0.533 1.226
C 0.258 -1.391 0.090
O 1.467 -1.995 0.439
C 0.522 -0.184 -0.737
C -0.388 0.377 -1.534
C -0.050 1.616 -2.279
O 0.990 2.216 -2.163
S -1.358 2.123 -3.373
H -0.235 0.559 3.277
H 0.148 1.233 1.665
H 1.268 0.062 2.447
H -0.440 -2.076 -0.405
H 1.269 -2.683 1.085
H 1.505 0.263 -0.642
H -1.380 -0.040 -1.654
H -0.688 3.192 -3.819

19
CS(=O)(=O)[C@H](O)/C=C/C(=O)S conformer 3, 0.060 eV
C -0.595 1.093 -1.918
S 0.741 1.801 -1.013
O 0.275 2.942 -0.287
O 1.877 1.900 -1.890
C 1.208 0.523 0.190
O 1.802 -0.546 -0.479
C 0.035 0.081 0.989
C -0.352 -1.193 1.064
C -1.540 -1.544 1.885
O -2.269 -0.729 2.392
S -1.879 -3.276 2.118
H -0.287 0.119 -2.288
H -1.465 1.020 -1.273
H -0.782 1.774 -2.746
H 1.913 1.074 0.826
H 2.477 -0.177 -1.061
H -0.512 0.848 1.523
H 0.194 -1.970 0.550
H -0.840 -3.742 1.417

19
CS(=O)(=O)[C@H](O)/C=C/C(=O)S conformer 4, 0.070 eV
C -0.600 2.450 2.146
S 0.357 1.646 0.901
O 1.477 1.008 1.537
O 0.548 2.546 -0.196
C -0.725 0.291 0.362
O -0.870 -0.602 1.424
C -0.154 -0.290 -0.893
C 0.107 -1.589 -1.029
C 0.661 -2.103 -2.306
O 0.905 -1.422 -3.269
S 0.923 -3.866 -2.263
H -1.457 2.928 1.680
H 0.059 3.194 2.588
H -0.900 1.714 2.886
H -1.700 0.738 0.161
H 0.019 -0.823 1.729
H 0.046 0.390 -1.712
H -0.092 -2.296 -0.234
H 1.396 -3.914 -3.513

## CS(=O)(=O)[C@H](O)/C=C\C(=O)S

conformer,shape,ΔE (eV)
1,C1-S2-C5-O6 -53°; S2-C5-O6-H16 -80°; S2-C5-C7-C8 89°; C7-C8-C9-O10 10°; C8-C9-S11-H19 179°; hydrogen bond O6-H···O10 1.70 Å,0.000
2,C1-S2-C5-O6 -161°; S2-C5-O6-H16 46°; S2-C5-C7-C8 -103°; C7-C8-C9-O10 16°; C8-C9-S11-H19 180°; hydrogen bond O6-H···O3 2.22 Å,0.027
3,C1-S2-C5-O6 -77°; S2-C5-O6-H16 -42°; S2-C5-C7-C8 -87°; C7-C8-C9-O10 -2°; C8-C9-S11-H19 -180°; hydrogen bond O6-H···O3 2.17 Å,0.037
4,C1-S2-C5-O6 65°; S2-C5-O6-H16 55°; S2-C5-C7-C8 -86°; C7-C8-C9-O10 -13°; C8-C9-S11-H19 -179°,0.073
5,C1-S2-C5-O6 -52°; S2-C5-O6-H16 168°; S2-C5-C7-C8 -172°; C7-C8-C9-O10 -14°; C8-C9-S11-H19 180°; hydrogen bond O6-H···O10 1.94 Å,0.086

19
CS(=O)(=O)[C@H](O)/C=C\C(=O)S conformer 1, 0.000 eV
C -0.561 -1.201 2.641
S -0.408 -1.321 0.888
O -1.600 -0.792 0.292
O 0.052 -2.637 0.543
C 0.958 -0.155 0.535
O 0.692 1.085 1.083
C 1.198 -0.259 -0.944
C 0.648 0.425 -1.958
C -0.354 1.513 -1.896
O -0.734 2.096 -0.903
S -0.975 1.905 -3.507
H 0.345 -1.583 3.102
H -1.415 -1.821 2.903
H -0.738 -0.163 2.904
H 1.815 -0.579 1.059
H 0.074 1.555 0.490
H 1.873 -1.059 -1.219
H 0.938 0.143 -2.962
H -1.807 2.848 -3.052

19
CS(=O)(=O)[C@H](O)/C=C\C(=O)S conformer 2, 0.027 eV
C 1.397 -0.022 -1.630
S 1.918 0.364 0.006
O 2.635 1.612 -0.018
O 2.525 -0.798 0.584
C 0.378 0.766 0.909
O 0.774 1.478 2.046
C -0.297 -0.482 1.356
C -1.369 -1.066 0.805
C -2.097 -0.547 -0.372
O -1.676 0.286 -1.143
S -3.703 -1.293 -0.542
H 2.314 -0.214 -2.183
H 0.856 0.821 -2.047
H 0.774 -0.911 -1.601
H -0.227 1.356 0.219
H 1.421 2.138 1.762
H 0.157 -0.931 2.229
H -1.769 -1.963 1.259
H -4.009 -0.591 -1.638

19
CS(=O)(=O)[C@H](O)/C=C\C(=O)S conformer 3, 0.037 eV
C 2.095 -0.411 -1.574
S 0.370 -0.055 -1.523
O -0.266 -0.691 -2.649
O 0.189 1.344 -1.292
C -0.193 -1.020 -0.076
O -0.276 -2.361 -0.466
C -1.498 -0.454 0.385
C -1.655 0.564 1.240
C -0.536 1.272 1.904
O 0.636 1.000 1.785
S -1.119 2.590 2.948
H 2.566 0.060 -0.715
H 2.465 0.017 -2.502
H 2.227 -1.490 -1.568
H 0.575 -0.917 0.685
H -0.665 -2.379 -1.350
H -2.377 -0.918 -0.046
H -2.652 0.900 1.487
H 0.113 2.949 3.327

19
CS(=O)(=O)[C@H](O)/C=C\C(=O)S conformer 4, 0.073 eV
C -0.804 1.753 1.608
S 0.713 1.007 1.100
O 1.747 2.003 1.184
O 0.856 -0.254 1.761
C 0.497 0.732 -0.686
O 0.383 1.982 -1.309
C -0.737 -0.052 -0.967
C -0.851 -1.384 -0.980
C 0.274 -2.336 -0.794
O 1.444 -2.051 -0.829
S -0.313 -4.000 -0.541
H -1.597 1.014 1.560
H -0.641 2.071 2.635
H -1.005 2.609 0.970
H 1.402 0.186 -0.955
H 1.159 2.496 -1.057
H -1.620 0.552 -1.142
H -1.825 -1.826 -1.147
H 0.919 -4.503 -0.410